## Computed conformers of N#CCCC(=S)C1CCC1 (gas phase, atoms numbered as in the SMILES, hydrogens last, ±0.4 kJ/mol)

| conformer | shape | energy above the lowest (kJ/mol) |
| --- | --- | --- |
| 1 | C2-C3-C4-C5 -66°; C3-C4-C5-S6 -33°; C4-C5-C7-C8 -177° | 0.0 |
| 2 | C2-C3-C4-C5 -62°; C3-C4-C5-S6 -73°; C4-C5-C7-C8 176° | 1.1 |
| 3 | C2-C3-C4-C5 -63°; C3-C4-C5-S6 -91°; C4-C5-C7-C8 -125° | 4.9 |
| 4 | C2-C3-C4-C5 60°; C3-C4-C5-S6 -125°; C4-C5-C7-C8 -95° | 7.3 |
| 5 | C2-C3-C4-C5 -175°; C3-C4-C5-S6 -105°; C4-C5-C7-C8 -124° | 7.9 |